Enthalpies of homolysis (calculated, isolated molecules, 298.15 K, from a machine-learned potential, ±0.5 kcal/mol):

OCC(O)CB(O)O:

| bond | radicals formed | enthalpy of homolysis (kcal/mol) |
| --- | --- | --- |
| B-O | O[B]CC(O)CO + [OH] | 152.8 |
| O-H | [O]B(O)CC(O)CO + [H] | 115.0 |
| O-H | [O]C(CO)CB(O)O + [H] | 109.4 |
| C-B | [CH2]C(O)CO + O[B]O | 107.4 |
| O-H | [O]CC(O)CB(O)O + [H] | 105.4 |
| C-H | OCC(O)[CH]B(O)O + [H] | 97.0 |
| C-O | [OH] + [CH2]C(O)CB(O)O | 96.7 |
| C-O | OC[CH]CB(O)O + [OH] | 96.3 |
| C-H | O[CH]C(O)CB(O)O + [H] | 96.3 |
| C-H | OC[C](O)CB(O)O + [H] | 93.7 |
| C-C | [CH2]O + O[CH]CB(O)O | 86.1 |
| C-C | O[CH]CO + [CH2]B(O)O | 85.4 |

OCC(O)CC1CO1:

| bond | radicals formed | enthalpy of homolysis (kcal/mol) |
| --- | --- | --- |
| O-H | [O]C(CO)CC1CO1 + [H] | 108.1 |
| O-H | [O]CC(O)CC1CO1 + [H] | 106.4 |
| C-H | OCC(O)CC1[CH]O1 + [H] | 104.4 |
| C-H | OCC(O)C[C]1CO1 + [H] | 102.9 |
| C-H | OCC(O)[CH]C1CO1 + [H] | 99.1 |
| C-C | [CH2]C(O)CO + [CH]1CO1 | 98.2 |
| C-O | OC[CH]CC1CO1 + [OH] | 97.2 |
| C-O | [OH] + [CH2]C(O)CC1CO1 | 97.1 |
| C-H | O[CH]C(O)CC1CO1 + [H] | 95.5 |
| C-H | OC[C](O)CC1CO1 + [H] | 94.2 |
| C-C | O[CH]CO + [CH2]C1CO1 | 85.8 |
| C-C | [CH2]O + O[CH]CC1CO1 | 83.8 |

OCC(O)CCl:

| bond | radicals formed | enthalpy of homolysis (kcal/mol) |
| --- | --- | --- |
| O-H | [O]C(CO)CCl + [H] | 108.4 |
| O-H | [O]CC(O)CCl + [H] | 106.9 |
| C-H | OCC(O)[CH]Cl + [H] | 99.6 |
| C-O | OC[CH]CCl + [OH] | 97.4 |
| C-O | [OH] + [CH2]C(O)CCl | 96.2 |
| C-H | O[CH]C(O)CCl + [H] | 95.1 |
| C-H | OC[C](O)CCl + [H] | 93.1 |
| C-C | O[CH]CO + [CH2]Cl | 86.0 |
| C-Cl | [CH2]C(O)CO + [Cl] | 85.9 |
| C-C | [CH2]O + O[CH]CCl | 84.3 |